**Reaction energies, computed (gas phase, 298.15 K, ±3 kJ/mol)**

reaction: type | ΔH (kJ/mol) | ΔG (kJ/mol) | log10 K
COC(C)(CN)OC + ClCl (chlorine) -> COC(CN)(CCl)OC + Cl (hydrogen chloride): chlorination of a saturated carbon | -105.1 | -101.2 | 17.7
COC(C)(CN)OC + ClCl (chlorine) -> COC(C)(CN)OCCl + Cl (hydrogen chloride): chlorination of a saturated carbon | -125.4 | -122.1 | 21.4
COC(C)(CO)OC -> COC(C)(C=O)OC + [H][H] (hydrogen): loss of hydrogen from the alcohol | 90.9 | 50.8 | -8.9
COC(C)(CO)OC + C (methane) -> CC (ethane) + COC(CO)OC: exchange of groups with methane | 30.6 | 23.5 | -4.1
COC(C)(Cl)OC + O (water) -> COC(C)(O)OC + Cl (hydrogen chloride): exchange of chlorine for hydroxyl | -8.4 | -7.3 | 1.3
COC(C)(Cl)OC + ClCl (chlorine) -> COC(C)(Cl)OCCl + Cl (hydrogen chloride): chlorination of a saturated carbon | -115.2 | -113.1 | 19.8
COC(C)(N)OC + C (methane) -> CC (ethane) + COC(N)OC: exchange of groups with methane | 25.9 | 20.3 | -3.6
COC(C)(N)OC + ClCl (chlorine) -> COC(C)(N)OCCl + Cl (hydrogen chloride): chlorination of a saturated carbon | -133.2 | -130.0 | 22.8
COC(C)(OC)B(O)O + ClCl (chlorine) -> COC(CCl)(OC)B(O)O + Cl (hydrogen chloride): chlorination of a saturated carbon | -117.1 | -114.5 | 20.1
COC(C)(OC)B(O)O + ClCl (chlorine) -> COC(C)(OCCl)B(O)O + Cl (hydrogen chloride): chlorination of a saturated carbon | -131.3 | -127.8 | 22.4
COC(C)(OC)C(=O)O + C (methane) -> CC (ethane) + COC(OC)C(=O)O: exchange of groups with methane | 34.6 | 28.5 | -5.0
COC(C)(OC)C(=O)O + ClCl (chlorine) -> COC(CCl)(OC)C(=O)O + Cl (hydrogen chloride): chlorination of a saturated carbon | -100.4 | -97.8 | 17.1
COC(C)(OC)C(C)=O + C (methane) -> CC (ethane) + COC(C)(C=O)OC: exchange of groups with methane | 42.9 | 38.1 | -6.7
COC(C)(OC)C(C)=O + CN (methylamine) -> CN=C(C)C(C)(OC)OC + O (water): imine formation with methylamine | -0.6 | 4.5 | -0.8
COC(C)(OC)C(C)C + C (methane) -> CC (ethane) + CCC(C)(OC)OC: exchange of groups with methane | 14.2 | 8.6 | -1.5
COC(C)(OC)C(C)C + ClCl (chlorine) -> COC(C)(OC)C(C)(C)Cl + Cl (hydrogen chloride): chlorination of a saturated carbon | -117.7 | -114.5 | 20.1